Enthalpies of homolysis, computed (isolated molecules, 298.15 K, some bonds left out, machine-learned potential, ±2 kJ/mol)

C=C(O)Cc1ccc(C(F)(F)F)cc1:

bond: radicals formed | enthalpy of homolysis (kJ/mol)
C-F: C=C(O)Cc1ccc([C](F)F)cc1 + [F] (fluorine atom) | 500
C-H: C=C(O)Cc1c[c]c(C(F)(F)F)cc1 + [H] (hydrogen atom) | 477
C-H: [CH]=C(O)Cc1ccc(C(F)(F)F)cc1 + [H] (hydrogen atom) | 475
C-H: C=C(O)Cc1[c]cc(C(F)(F)F)cc1 + [H] (hydrogen atom) | 475
C-C: C=C(O)Cc1cc[c]cc1 + F[C](F)F | 464
C-O: C=[C]Cc1ccc(C(F)(F)F)cc1 + [OH] (hydroxyl radical) | 459
C-C: [CH2]C(=C)O + FC(F)(F)c1cc[c]cc1 | 383
C-C: C=[C]O + [CH2]c1ccc(C(F)(F)F)cc1 | 376
O-H: C=C([O])Cc1ccc(C(F)(F)F)cc1 + [H] (hydrogen atom) | 359
C-H: C=C(O)[CH]c1ccc(C(F)(F)F)cc1 + [H] (hydrogen atom) | 353

CC(C)C(Cc1ccc(C(F)(F)F)cc1)N=O:

C-F: CC(C)C(Cc1ccc([C](F)F)cc1)N=O + [F] (fluorine atom) | 499
C-H: CC(C)C(Cc1c[c]c(C(F)(F)F)cc1)N=O + [H] (hydrogen atom) | 477
C-H: CC(C)C(Cc1[c]cc(C(F)(F)F)cc1)N=O + [H] (hydrogen atom) | 473
C-C: CC(C)C(Cc1cc[c]cc1)N=O + F[C](F)F | 464
C-H: [CH2]C(C)C(Cc1ccc(C(F)(F)F)cc1)N=O + [H] (hydrogen atom) | 427
C-C: [CH2]C(N=O)C(C)C + FC(F)(F)c1cc[c]cc1 | 421
C-H: CC(C)C([CH]c1ccc(C(F)(F)F)cc1)N=O + [H] (hydrogen atom) | 359
C-H: CC(C)[C](Cc1ccc(C(F)(F)F)cc1)N=O + [H] (hydrogen atom) | 281
C-C: C[CH]C (isopropyl radical) + O=N[CH]Cc1ccc(C(F)(F)F)cc1 | 242
C-C: CC(C)[CH]N=O + [CH2]c1ccc(C(F)(F)F)cc1 | 198
C-N: CC(C)[CH]Cc1ccc(C(F)(F)F)cc1 + [N]=O | 167

C#Cc1cncc(C(=O)OC)c1:

C-C: [C]#C + COC(=O)c1c[c]cnc1 | 585
C-H: [C]#Cc1cncc(C(=O)OC)c1 + [H] (hydrogen atom) | 553
C-H: C#Cc1[c]c(C(=O)OC)cnc1 + [H] (hydrogen atom) | 480
C-H: C#Cc1cn[c]c(C(=O)OC)c1 + [H] (hydrogen atom) | 454
C-H: C#Cc1[c]ncc(C(=O)OC)c1 + [H] (hydrogen atom) | 454
C-C: C#Cc1c[c]cnc1 + CO[C]=O | 449
C-O: C#Cc1cncc([C]=O)c1 + C[O] (methoxy radical) | 424
C-H: C#Cc1cncc(C(=O)O[CH2])c1 + [H] (hydrogen atom) | 416
C-O: C#Cc1cncc(C([O])=O)c1 + [CH3] (methyl radical) | 373

N#CCC(C#N)OC(F)(F)F:

C-F: N#CCC(C#N)O[C](F)F + [F] (fluorine atom) | 534
C-C: [C]#N + [CH2]C(C#N)OC(F)(F)F | 495
C-C: N#CC[CH]OC(F)(F)F + [C]#N | 465
C-O: N#CCC([O])C#N + F[C](F)F | 434
C-H: N#C[CH]C(C#N)OC(F)(F)F + [H] (hydrogen atom) | 404
C-H: N#CC[C](C#N)OC(F)(F)F + [H] (hydrogen atom) | 386
C-O: N#C[CH]CC#N + [O]C(F)(F)F | 353
C-C: [CH2]C#N + N#C[CH]OC(F)(F)F | 299

C=C(C)c1cc(CC(C)=O)no1:

C-C: C=[C]C + CC(=O)Cc1c[c]on1 | 513
C-H: C=C(C)c1[c]c(CC(C)=O)no1 + [H] (hydrogen atom) | 508
C-H: [CH]=C(C)c1cc(CC(C)=O)no1 + [H] (hydrogen atom) | 474
C-C: C=C(C)c1c[c]no1 + [CH2]C(C)=O | 431
C-C: C=[C]c1cc(CC(C)=O)no1 + [CH3] (methyl radical) | 408
C-H: [CH2]C(=O)Cc1cc(C(=C)C)on1 + [H] (hydrogen atom) | 402
C-H: [CH2]C(=C)c1cc(CC(C)=O)no1 + [H] (hydrogen atom) | 376
C-H: C=C(C)c1cc([CH]C(C)=O)no1 + [H] (hydrogen atom) | 368
C-C: C=C(C)c1cc(C[C]=O)no1 + [CH3] (methyl radical) | 358
C-C: [CH2]c1cc(C(=C)C)on1 + C[C]=O (acetyl radical) | 311